Calculated bond lengths and angles (isolated molecules, atoms numbered as in the SMILES, hydrogens last):

Fc1ccnc2c(O/C=N/c3ccccc3)cccc12

bond: length (Å)
F1-C2: 1.335
C2:C3: 1.362
C3:C4: 1.412
C4:N5: 1.313
N5:C6: 1.359
C6:C7: 1.421
C7-O8: 1.380
O8-C9: 1.350
C9=N10: 1.261
N10-C11: 1.409
C11:C12: 1.395
C12:C13: 1.388
C13:C14: 1.393
C14:C15: 1.389
C15:C16: 1.391
C7:C17: 1.365
C17:C18: 1.412
C18:C19: 1.369
C19:C20: 1.415
C20:C2: 1.409
C20:C6: 1.416
C16:C11: 1.396
C3-H21: 1.079
C4-H22: 1.083
C9-H23: 1.087
C12-H24: 1.081
C13-H25: 1.081
C14-H26: 1.080
C15-H27: 1.081
C16-H28: 1.082
C17-H29: 1.080
C18-H30: 1.080
C19-H31: 1.079

angle: value (degrees)
F1-C2-C3: 120.2
F1-C2-C20: 118.2
C3-C2-C20: 121.6
C2-C3-C4: 117.2
C3-C4-N5: 124.7
C4-N5-C6: 117.2
N5-C6-C7: 119.0
N5-C6-C20: 123.8
C7-C6-C20: 117.3
C6-C7-O8: 118.9
C6-C7-C17: 121.5
O8-C7-C17: 119.4
C7-O8-C9: 116.4
O8-C9-N10: 123.0

Fc1ccnc2c(O/C=N\c3ccccc3)cccc12

bond: length (Å)
F1-C2: 1.334
C2:C3: 1.362
C3:C4: 1.412
C4:N5: 1.313
N5:C6: 1.359
C6:C7: 1.422
C7-O8: 1.370
O8-C9: 1.370
C9=N10: 1.257
N10-C11: 1.414
C11:C12: 1.393
C12:C13: 1.390
C13:C14: 1.391
C14:C15: 1.392
C15:C16: 1.389
C7:C17: 1.370
C17:C18: 1.410
C18:C19: 1.371
C19:C20: 1.413
C20:C2: 1.410
C20:C6: 1.417
C16:C11: 1.395
C3-H21: 1.079
C4-H22: 1.083
C9-H23: 1.083
C12-H24: 1.081
C13-H25: 1.081
C14-H26: 1.080
C15-H27: 1.081
C16-H28: 1.081
C17-H29: 1.080
C18-H30: 1.080
C19-H31: 1.079

angle: value (degrees)
F1-C2-C3: 120.2
F1-C2-C20: 118.1
C3-C2-C20: 121.7
C2-C3-C4: 117.3
C3-C4-N5: 124.4
C4-N5-C6: 117.4
N5-C6-C7: 118.7
N5-C6-C20: 123.7
C7-C6-C20: 117.6
C6-C7-O8: 120.2
C6-C7-C17: 121.0
O8-C7-C17: 118.7
C7-O8-C9: 117.1
O8-C9-N10: 123.7

CC(=O)Nc1ccc2cccc(N(C)C)c2c1

bond: length (Å)
C1-C2: 1.511
C2=O3: 1.215
C2-N4: 1.370
N4-C5: 1.407
C5:C6: 1.416
C6:C7: 1.366
C7:C8: 1.417
C8:C9: 1.416
C9:C10: 1.368
C10:C11: 1.412
C11:C12: 1.378
C12-N13: 1.413
N13-C14: 1.448
N13-C15: 1.461
C12:C16: 1.435
C16:C17: 1.417
C17:C5: 1.375
C16:C8: 1.417
C1-H18: 1.089
C1-H19: 1.090
C1-H20: 1.085
N4-H21: 1.004
C6-H22: 1.083
C7-H23: 1.082
C9-H24: 1.082
C10-H25: 1.081
C11-H26: 1.080
C14-H27: 1.089
C14-H28: 1.088
C14-H29: 1.099
C15-H30: 1.099
C15-H31: 1.089
C15-H32: 1.085
C17-H33: 1.075

angle: value (degrees)
C1-C2-O3: 122.3
C1-C2-N4: 113.8
O3-C2-N4: 123.9
C2-N4-C5: 128.4
N4-C5-C6: 116.3
N4-C5-C17: 123.5
C6-C5-C17: 120.2
C5-C6-C7: 120.3
C6-C7-C8: 121.0
C7-C8-C9: 121.3
C7-C8-C16: 118.5
C9-C8-C16: 120.2
C8-C9-C10: 119.8
C9-C10-C11: 120.6

CC(=O)Nc1cc(N(C)C)no1

bond: length (Å)
C1-C2: 1.506
C2=O3: 1.211
C2-N4: 1.376
N4-C5: 1.379
C5:C6: 1.353
C6:C7: 1.432
C7-N8: 1.374
N8-C9: 1.450
N8-C10: 1.451
C7:N11: 1.317
N11:O12: 1.417
O12:C5: 1.336
C1-H13: 1.089
C1-H14: 1.088
C1-H15: 1.086
N4-H16: 1.005
C6-H17: 1.070
C9-H18: 1.088
C9-H19: 1.086
C9-H20: 1.096
C10-H21: 1.086
C10-H22: 1.095
C10-H23: 1.088

angle: value (degrees)
C1-C2-O3: 123.2
C1-C2-N4: 114.6
O3-C2-N4: 122.2
C2-N4-C5: 124.2
N4-C5-C6: 134.2
N4-C5-O12: 113.7
C6-C5-O12: 112.1
C5-C6-C7: 102.3
C6-C7-N8: 126.6
C6-C7-N11: 112.6
N8-C7-N11: 120.8
C7-N8-C9: 116.4
C7-N8-C10: 115.6
C9-N8-C10: 114.4

CC(=O)[C@@H](CO)OP(=O)(O)O

bond: length (Å)
C1-C2: 1.498
C2=O3: 1.214
C2-C4: 1.522
C4-C5: 1.535
C5-O6: 1.401
C4-O7: 1.424
O7-P8: 1.587
P8=O9: 1.458
P8-O10: 1.568
P8-O11: 1.568
C1-H12: 1.090
C1-H13: 1.089
C1-H14: 1.085
C4-H15: 1.092
C5-H16: 1.093
C5-H17: 1.090
O6-H18: 0.972
O10-H19: 0.975
O11-H20: 0.960

angle: value (degrees)
C1-C2-O3: 122.2
C1-C2-C4: 116.1
O3-C2-C4: 121.7
C2-C4-C5: 110.1
C2-C4-O7: 112.1
C5-C4-O7: 114.5
C4-C5-O6: 113.7
C4-O7-P8: 125.8
O7-P8-O9: 113.8
O7-P8-O10: 105.2
O7-P8-O11: 103.3
O9-P8-O10: 117.8
O9-P8-O11: 112.7
O10-P8-O11: 102.4

CSc1ccccc1S(N)(=O)=O

bond: length (Å)
C1-S2: 1.809
S2-C3: 1.776
C3:C4: 1.394
C4:C5: 1.391
C5:C6: 1.388
C6:C7: 1.391
C7:C8: 1.391
C8-S9: 1.780
S9-N10: 1.627
S9=O11: 1.425
S9=O12: 1.425
C8:C3: 1.404
C1-H13: 1.087
C1-H14: 1.085
C1-H15: 1.088
C4-H16: 1.081
C5-H17: 1.081
C6-H18: 1.080
C7-H19: 1.080
N10-H20: 1.010
N10-H21: 1.013

angle: value (degrees)
C1-S2-C3: 100.7
S2-C3-C4: 117.7
S2-C3-C8: 123.8
C4-C3-C8: 118.5
C3-C4-C5: 121.0
C4-C5-C6: 120.0
C5-C6-C7: 119.9
C6-C7-C8: 120.1
C7-C8-S9: 116.6
C7-C8-C3: 120.5
S9-C8-C3: 122.9
C8-S9-N10: 107.5
C8-S9-O11: 106.6
C8-S9-O12: 107.5